Calculated conformers of O=C1C[C@H](Cc2ccccc2)CN1S (isolated molecules, atoms numbered as in the SMILES, hydrogens last, ±0.1 kcal/mol)

conformer	shape	energy above the lowest (kcal/mol)
1	C3-C4-C5-C6 -179°; C4-C5-C6-C7 101°; C12-N13-S14-H27 -88°	0.00
2	C3-C4-C5-C6 -178°; C4-C5-C6-C7 -73°; C12-N13-S14-H27 -88°	0.00
3	C3-C4-C5-C6 63°; C4-C5-C6-C7 -98°; C12-N13-S14-H27 99°	0.59
4	C3-C4-C5-C6 -179°; C4-C5-C6-C7 105°; C12-N13-S14-H27 156°	1.17